Computed bonds broken and formed (isolated molecules, 298.15 K, bond dissociation enthalpies in kcal/mol, ±0.5 kcal/mol):

CCc1ccc[nH]1 + S → CS + Cc1ccc[nH]1
Broken: C-C in CCc1ccc[nH]1 74.6, S-H in S 90.9
Formed: C-S in CS 74.4, C-H in Cc1ccc[nH]1 87.0
ΔH = 165.5 - 161.4 = 4.1 kcal/mol